## Calculated conformers (gas phase, atoms numbered as in the SMILES, hydrogens last, ±0.1 kcal/mol)

### FC(F)(F)OC/C(=N\[C@H]1CCSO1)c1ncno1

conformer,shape,relative energy (kcal/mol)
1,F1-C2-O5-C6 -66°; C2-O5-C6-C7 -88°; O5-C6-C7-N8 -48°; C7-N8-C9-C10 -154°; C6-C7-C14-N15 -2°,0.00
2,F1-C2-O5-C6 -179°; C2-O5-C6-C7 175°; O5-C6-C7-N8 -49°; C7-N8-C9-C10 -153°; C6-C7-C14-N15 -3°,0.03
3,F1-C2-O5-C6 -177°; C2-O5-C6-C7 85°; O5-C6-C7-N8 56°; C7-N8-C9-C10 -95°; C6-C7-C14-N15 -2°,1.06
4,F1-C2-O5-C6 180°; C2-O5-C6-C7 -176°; O5-C6-C7-N8 62°; C7-N8-C9-C10 -97°; C6-C7-C14-N15 -1°,1.15
5,F1-C2-O5-C6 -62°; C2-O5-C6-C7 174°; O5-C6-C7-N8 -62°; C7-N8-C9-C10 109°; C6-C7-C14-N15 3°,1.30

### FC(F)(F)OC[C@H]1SCNC[C@H]1Sc1cnccn1

conformer,shape,relative energy (kcal/mol)
1,F1-C2-O5-C6 55°; C2-O5-C6-C7 155°; O5-C6-C7-S8 175°; C11-C12-S13-C14 -99°; C12-S13-C14-C15 -174°; C6 on C7 equatorial; S13 on C12 axial,0.00
2,F1-C2-O5-C6 178°; C2-O5-C6-C7 -101°; O5-C6-C7-S8 -178°; C11-C12-S13-C14 -88°; C12-S13-C14-C15 -174°; C6 on C7 equatorial; S13 on C12 axial,0.52
3,F1-C2-O5-C6 -57°; C2-O5-C6-C7 -164°; O5-C6-C7-S8 73°; C11-C12-S13-C14 -84°; C12-S13-C14-C15 -180°; C6 on C7 equatorial; S13 on C12 axial,1.30
4,F1-C2-O5-C6 -179°; C2-O5-C6-C7 -178°; O5-C6-C7-S8 -67°; C11-C12-S13-C14 -158°; C12-S13-C14-C15 180°; C6 on C7 axial; S13 on C12 equatorial,1.69
5,F1-C2-O5-C6 -179°; C2-O5-C6-C7 -175°; O5-C6-C7-S8 66°; C11-C12-S13-C14 -127°; C12-S13-C14-C15 174°; C6 on C7 equatorial; S13 on C12 axial,2.01

### FC(F)(F)OCC[C@H](S)Oc1cnsn1

conformer,shape,relative energy (kcal/mol)
1,F1-C2-O5-C6 -55°; C2-O5-C6-C7 103°; O5-C6-C7-C8 174°; C6-C7-C8-S9 61°; C7-C8-S9-H21 164°,0.00
2,F1-C2-O5-C6 -60°; C2-O5-C6-C7 179°; O5-C6-C7-C8 -60°; C6-C7-C8-S9 -62°; C7-C8-S9-H21 -53°,0.81
3,F1-C2-O5-C6 175°; C2-O5-C6-C7 -95°; O5-C6-C7-C8 -62°; C6-C7-C8-S9 -164°; C7-C8-S9-H21 169°,1.23
4,F1-C2-O5-C6 -179°; C2-O5-C6-C7 -178°; O5-C6-C7-C8 -75°; C6-C7-C8-S9 -176°; C7-C8-S9-H21 170°,1.63
5,F1-C2-O5-C6 -59°; C2-O5-C6-C7 -177°; O5-C6-C7-C8 178°; C6-C7-C8-S9 61°; C7-C8-S9-H21 167°,1.70